# Calculated enthalpies of isomers (gas phase, 298.15 K)

## C12H11NO (±0.6 kcal/mol)

{"isomer": "CC#C/C=N\\C(=O)Cc1ccccc1", "relative_enthalpy_kcal_per_mol": 56.4}
{"isomer": "CC(=O)c1ccc2ccc(C)nc2c1", "relative_enthalpy_kcal_per_mol": 0.0}

## C12H20F3OPS (±0.3 kcal/mol)

{"isomer": "C[P@](CC(F)(F)F)[C@H]1CSCC[C@@H]2CCCO[C@@H]21", "relative_enthalpy_kcal_per_mol": 2.7}
{"isomer": "C[P@](CC(F)(F)F)[C@H]1CSCC[C@H]2CCCO[C@@H]21", "relative_enthalpy_kcal_per_mol": 1.9}
{"isomer": "C[P@](CC(F)(F)F)[C@@H]1CSCC[C@H]2CCCO[C@H]21", "relative_enthalpy_kcal_per_mol": 1.0}
{"isomer": "C[P@](CC(F)(F)F)[C@H]1CSCC[C@@H]2CCCO[C@H]21", "relative_enthalpy_kcal_per_mol": 0.0}

## C15H26O (±0.3 kcal/mol)

{"isomer": "C1CCC[C@]23CCCC[C@H]2OCC[C@@H]3CC1", "relative_enthalpy_kcal_per_mol": 6.1}
{"isomer": "C1CCC[C@]23CCCC[C@@H]2OCC[C@H]3CC1", "relative_enthalpy_kcal_per_mol": 5.9}
{"isomer": "C1CCC[C@]23CCCC[C@@H]2OCC[C@@H]3CC1", "relative_enthalpy_kcal_per_mol": 0.4}
{"isomer": "C1CCC[C@]23CCCC[C@H]2OCC[C@H]3CC1", "relative_enthalpy_kcal_per_mol": 0.0}

## C10H10N4OS2 (±0.3 kcal/mol)

{"isomer": "c1csc(O[C@H]2CN[C@H]3Cc4snnc4[C@@H]32)n1", "relative_enthalpy_kcal_per_mol": 16.1}
{"isomer": "c1csc(O[C@H]2CN[C@@H]3Cc4snnc4[C@H]32)n1", "relative_enthalpy_kcal_per_mol": 15.7}
{"isomer": "c1csc(O[C@H]2CN[C@H]3Cc4snnc4[C@H]32)n1", "relative_enthalpy_kcal_per_mol": 1.8}
{"isomer": "c1csc(O[C@H]2CN[C@@H]3Cc4snnc4[C@@H]32)n1", "relative_enthalpy_kcal_per_mol": 0.0}

## C14H14O (±0.2 kcal/mol)

{"isomer": "C#CCC(=O)/C=C\\CCc1ccccc1", "relative_enthalpy_kcal_per_mol": 1.4}
{"isomer": "C#CCC(=O)/C=C/CCc1ccccc1", "relative_enthalpy_kcal_per_mol": 0.0}

## C12H20F2O (±0.7 kcal/mol)

{"isomer": "CO[C@H]1C[C@H](C(F)F)C[C@H]2CCC[C@@H]2C1", "relative_enthalpy_kcal_per_mol": 9.5}
{"isomer": "CCO[C@H]1CC[C@H]2CC[C@@H](C(F)F)C[C@H]21", "relative_enthalpy_kcal_per_mol": 3.0}
{"isomer": "CC(C)[C@]12CCO[C@H]1CC[C@@H](C(F)F)C2", "relative_enthalpy_kcal_per_mol": 1.2}
{"isomer": "CCCC(=O)[C@H]1CCCC[C@H](C(F)F)C1", "relative_enthalpy_kcal_per_mol": 0.0}

## C10H20N2O4 (±0.7 kcal/mol)

{"isomer": "COC(=O)[C@H]1C[C@](C)(N(C)O)C[C@@H](OC)N1", "relative_enthalpy_kcal_per_mol": 49.2}
{"isomer": "CO[C@H]1[C@H](CN)CC[C@@](O)(C(N)=O)[C@@H]1CO", "relative_enthalpy_kcal_per_mol": 0.0}

## C12H18BrN7O2S (±0.3 kcal/mol)

{"isomer": "CN(C)/C=C/[C@]12CN[C@]1(Br)N[C@@H](S(=O)(=O)Nc1ccnnn1)C2", "relative_enthalpy_kcal_per_mol": 37.6}
{"isomer": "CN(C)/C=C/[C@]12CN[C@@]1(Br)N[C@@H](S(=O)(=O)Nc1ccnnn1)C2", "relative_enthalpy_kcal_per_mol": 2.4}
{"isomer": "CN(C)/C=C/[C@]12CN[C@@]1(Br)N[C@H](S(=O)(=O)Nc1ccnnn1)C2", "relative_enthalpy_kcal_per_mol": 0.0}